# Enthalpies of isomers, calculated (gas phase, 298.15 K)

## C12H18OS (±0.2 kcal/mol)

| isomer | ΔH relative to the lowest isomer listed (kcal/mol) |
| --- | --- |
| COC[C@H]1CC[C@H](c2cccs2)CC1 | 0.0 |
| COC[C@H]1CC[C@@H](c2cccs2)CC1 | 1.5 |

## C11H13NO2S (±0.2 kcal/mol)

| isomer | ΔH relative to the lowest isomer listed (kcal/mol) |
| --- | --- |
| C=C[C@@H](N/C=C\C(=O)OC)c1cccs1 | 0.0 |
| C=C[C@@H](N/C=C/C(=O)OC)c1cccs1 | 3.9 |

## C12H23F3N4O4S (±0.3 kcal/mol)

| isomer | ΔH relative to the lowest isomer listed (kcal/mol) |
| --- | --- |
| CS[C@@H]1C[C@@H](C(C)(C)CNO)[C@@H](NN)[C@]([N+](=O)[O-])(C(F)(F)F)CO1 | 2.8 |
| CS[C@@H]1C[C@@H](C(C)(C)CNO)[C@H](NN)[C@]([N+](=O)[O-])(C(F)(F)F)CO1 | 8.5 |
| CS[C@@H]1C[C@@H](C(C)(C)CNO)[C@@H](NN)[C@@]([N+](=O)[O-])(C(F)(F)F)CO1 | 0.0 |
| CS[C@@H]1C[C@@H](C(C)(C)CNO)[C@H](NN)[C@@]([N+](=O)[O-])(C(F)(F)F)CO1 | 10.5 |

## C14H21N3O (±0.8 kcal/mol)

| isomer | ΔH relative to the lowest isomer listed (kcal/mol) |
| --- | --- |
| CC(=O)Nc1ccncc1CN1CCC(C)CC1 | 0.0 |
| c1ccc(O[C@@]23CCCCN[C@H]2CCNC3)nc1 | 25.4 |

## C8H10S (±0.19 kcal/mol)

| isomer | ΔH relative to the lowest isomer listed (kcal/mol) |
| --- | --- |
| C#C/C=C\S[C@@H](C)C=C | 0.0 |
| C#C/C=C/S[C@@H](C)C=C | 0.7 |

## C12H18 (±0.2 kcal/mol)

| isomer | ΔH relative to the lowest isomer listed (kcal/mol) |
| --- | --- |
| CC#C/C=C\[C@@H]1C[C@@H]1C(C)(C)C | 3.4 |
| CC#C/C=C\[C@@H]1C[C@H]1C(C)(C)C | 0.0 |
| CC#C/C=C/[C@@H]1C[C@@H]1C(C)(C)C | 4.1 |
| CC#C/C=C/[C@@H]1C[C@H]1C(C)(C)C | 2.1 |

## C12H9N3O (±0.7 kcal/mol)

| isomer | ΔH relative to the lowest isomer listed (kcal/mol) |
| --- | --- |
| c1ccc(Cc2noc3ncncc23)cc1 | 23.5 |
| C#Cc1ncccc1C(=O)Nc1cc[nH]c1 | 34.6 |
| N#Cc1ccccc1COc1ncccn1 | 5.4 |
| C=C(C#N)c1cncc2nc(CO)ccc12 | 15.1 |
| O/N=C/c1ccc(C#Cc2cc[nH]n2)cc1 | 76.3 |
| c1ccc2c(Oc3ncc[nH]3)ccnc2c1 | 0.0 |

## C11H21N3O4S (±0.3 kcal/mol)

| isomer | ΔH relative to the lowest isomer listed (kcal/mol) |
| --- | --- |
| CN[C@@H]1C[C@H]2NCCC[C@H]2[C@@](C(=O)O)(S(C)(=O)=O)N1 | 4.2 |
| CN[C@@H]1C[C@@H]2NCCC[C@H]2[C@](C(=O)O)(S(C)(=O)=O)N1 | 3.6 |
| CN[C@@H]1C[C@H]2NCCC[C@@H]2[C@@](C(=O)O)(S(C)(=O)=O)N1 | 0.0 |
| CN[C@@H]1C[C@@H]2NCCC[C@@H]2[C@@](C(=O)O)(S(C)(=O)=O)N1 | 4.0 |